Computed positions (Å), displacements from the relaxed shape (Å), forces (eV/Å, ±0.009) and work on the way back, half of force times distance (eV), a distorted molecule. Atoms in the order of the SMILES, hydrogens last

## N#C[C@H](CO)Cc1ccncc1

22
positions, displacements, forces, work
N 0.122 1.480 -3.913 0.000 0.000 0.000 -0.006 -0.003 0.008 0.000
C -0.151 1.067 -2.868 0.000 0.000 0.000 0.009 -0.002 -0.006 0.000
C -0.451 0.615 -1.505 0.000 0.000 0.000 -0.011 0.023 0.000 0.000
C -0.700 1.847 -0.625 0.000 0.000 0.000 -0.001 0.003 -0.008 0.000
O 0.454 2.648 -0.490 0.000 0.000 0.000 -0.006 -0.006 0.001 0.000
C 0.702 -0.265 -0.987 0.000 0.000 0.000 0.062 0.061 0.027 0.000
C 0.396 -0.837 0.367 0.000 0.000 0.000 0.134 0.218 -0.388 0.000
C 0.820 -0.209 1.534 0.000 0.000 0.000 0.004 0.007 0.034 0.000
C 0.485 -0.766 2.762 0.000 0.000 0.000 0.369 0.557 0.491 0.000
N -0.231 -1.885 2.902 0.000 0.000 0.000 1.019 1.579 1.069 0.000
C -0.575 -2.391 1.767 0.058 0.092 -0.011 -3.757 -5.946 0.739 0.387
C -0.349 -2.004 0.505 0.000 0.000 0.000 0.944 1.555 -1.724 0.000
H -1.372 0.030 -1.538 0.000 0.000 0.000 -0.010 -0.010 -0.006 0.000
H -1.539 2.417 -1.029 0.000 0.000 0.000 0.006 0.000 -0.003 0.000
H -0.962 1.514 0.376 0.000 0.000 0.000 0.001 -0.004 0.012 0.000
H 0.625 3.081 -1.331 0.000 0.000 0.000 0.002 0.004 0.001 0.000
H 1.604 0.343 -0.943 0.000 0.000 0.000 -0.006 0.004 -0.022 0.000
H 0.873 -1.070 -1.701 0.000 0.000 0.000 0.006 -0.014 -0.006 0.000
H 1.401 0.703 1.486 0.000 0.000 0.000 -0.008 -0.011 0.014 0.000
H 0.807 -0.292 3.681 0.000 0.000 0.000 0.025 0.037 -0.043 0.000
H -1.206 -3.392 1.903 0.000 0.000 0.000 1.277 2.038 -0.416 0.000
H -0.699 -2.545 -0.366 0.000 0.000 0.000 -0.051 -0.091 0.226 0.000

Sum of the work: 0.387 eV. Energy above the relaxed shape: 0.402 eV